## Bond lengths and angles (computed, isolated molecules, atoms numbered as in the SMILES, hydrogens last)

### FC(F)[C@H]1NCC[C@@H]1COc1nnns1

bond: length (Å)
F1-C2: 1.362
C2-F3: 1.359
C2-C4: 1.504
C4-N5: 1.455
N5-C6: 1.462
C6-C7: 1.524
C7-C8: 1.546
C8-C9: 1.509
C9-O10: 1.450
O10-C11: 1.318
C11:N12: 1.307
N12:N13: 1.356
N13:N14: 1.273
N14:S15: 1.696
C8-C4: 1.542
S15:C11: 1.709

angle: value (degrees)
F1-C2-F3: 107.0
F1-C2-C4: 109.8
F3-C2-C4: 109.8
C2-C4-N5: 109.7
C2-C4-C8: 112.6
N5-C4-C8: 104.1
C4-N5-C6: 105.5
N5-C6-C7: 101.9
C6-C7-C8: 104.1
C7-C8-C9: 113.9
C7-C8-C4: 104.5
C9-C8-C4: 112.8
C8-C9-O10: 107.1
C9-O10-C11: 115.3

### FC(F)[C@H]1NCC[C@H]2CCC[C@H]21

bond: length (Å)
F1-C2: 1.364
C2-F3: 1.359
C2-C4: 1.510
C4-N5: 1.455
N5-C6: 1.461
C6-C7: 1.525
C7-C8: 1.528
C8-C9: 1.527
C9-C10: 1.545
C10-C11: 1.546
C11-C12: 1.535
C12-C4: 1.530
C12-C8: 1.537

angle: value (degrees)
F1-C2-F3: 106.8
F1-C2-C4: 110.8
F3-C2-C4: 110.3
C2-C4-N5: 107.7
C2-C4-C12: 114.4
N5-C4-C12: 115.0
C4-N5-C6: 111.2
N5-C6-C7: 113.2
C6-C7-C8: 111.3
C7-C8-C9: 112.2
C7-C8-C12: 110.8
C9-C8-C12: 102.4
C8-C9-C10: 105.0
C9-C10-C11: 106.2

### FC(F)[C@H]1NCC[C@H]2CCC[C@@H]21

bond: length (Å)
F1-C2: 1.365
C2-F3: 1.358
C2-C4: 1.508
C4-N5: 1.459
N5-C6: 1.461
C6-C7: 1.523
C7-C8: 1.515
C8-C9: 1.523
C9-C10: 1.548
C10-C11: 1.550
C11-C12: 1.527
C12-C4: 1.519
C12-C8: 1.527

angle: value (degrees)
F1-C2-F3: 106.6
F1-C2-C4: 109.8
F3-C2-C4: 110.6
C2-C4-N5: 107.0
C2-C4-C12: 112.2
N5-C4-C12: 108.1
C4-N5-C6: 113.6
N5-C6-C7: 110.4
C6-C7-C8: 108.3
C7-C8-C9: 119.0
C7-C8-C12: 111.2
C9-C8-C12: 102.3
C8-C9-C10: 104.1
C9-C10-C11: 106.1

### FC(F)[C@H]1NCC[C@@H]2CCC[C@H]21

bond: length (Å)
F1-C2: 1.365
C2-F3: 1.362
C2-C4: 1.519
C4-N5: 1.457
N5-C6: 1.466
C6-C7: 1.523
C7-C8: 1.515
C8-C9: 1.526
C9-C10: 1.551
C10-C11: 1.549
C11-C12: 1.526
C12-C4: 1.523
C12-C8: 1.527

angle: value (degrees)
F1-C2-F3: 106.3
F1-C2-C4: 108.9
F3-C2-C4: 113.0
C2-C4-N5: 114.7
C2-C4-C12: 114.4
N5-C4-C12: 108.4
C4-N5-C6: 116.7
N5-C6-C7: 110.2
C6-C7-C8: 108.7
C7-C8-C9: 118.4
C7-C8-C12: 110.5
C9-C8-C12: 101.6
C8-C9-C10: 104.6
C9-C10-C11: 106.0

### FC(F)[C@H]1NCC[C@H]2Sc3nnccc3C[C@@H]21

bond: length (Å)
F1-C2: 1.358
C2-F3: 1.362
C2-C4: 1.517
C4-N5: 1.454
N5-C6: 1.455
C6-C7: 1.514
C7-C8: 1.523
C8-S9: 1.813
S9-C10: 1.752
C10:N11: 1.335
N11:N12: 1.328
N12:C13: 1.330
C13:C14: 1.391
C14:C15: 1.380
C15-C16: 1.503
C16-C17: 1.528
C17-C4: 1.539
C17-C8: 1.531
C15:C10: 1.403

angle: value (degrees)
F1-C2-F3: 106.0
F1-C2-C4: 111.7
F3-C2-C4: 109.3
C2-C4-N5: 105.6
C2-C4-C17: 112.3
N5-C4-C17: 110.1
C4-N5-C6: 112.8
N5-C6-C7: 108.6
C6-C7-C8: 109.6
C7-C8-S9: 106.0
C7-C8-C17: 112.9
S9-C8-C17: 112.4
C8-S9-C10: 102.0
S9-C10-N11: 112.2

### FC(F)[C@H]1NCC[C@@H]2Sc3nnccc3C[C@@H]21

bond: length (Å)
F1-C2: 1.362
C2-F3: 1.359
C2-C4: 1.521
C4-N5: 1.453
N5-C6: 1.461
C6-C7: 1.522
C7-C8: 1.525
C8-S9: 1.810
S9-C10: 1.755
C10:N11: 1.336
N11:N12: 1.327
N12:C13: 1.330
C13:C14: 1.390
C14:C15: 1.381
C15-C16: 1.501
C16-C17: 1.526
C17-C4: 1.536
C17-C8: 1.532
C15:C10: 1.403

angle: value (degrees)
F1-C2-F3: 107.1
F1-C2-C4: 108.9
F3-C2-C4: 109.4
C2-C4-N5: 113.6
C2-C4-C17: 111.9
N5-C4-C17: 110.1
C4-N5-C6: 114.6
N5-C6-C7: 109.5
C6-C7-C8: 109.3
C7-C8-S9: 113.5
C7-C8-C17: 111.5
S9-C8-C17: 112.7
C8-S9-C10: 102.1
S9-C10-N11: 111.7